Conformers, computed (isolated molecules, atoms numbered as in the SMILES, hydrogens last, ±0.4 kJ/mol):

CC(=O)/C=C\[C@@H](C=O)C(C)C

conformer,shape,relative energy (kJ/mol)
1,C1-C2-C4-C5 160°; C4-C5-C6-C7 88°; C5-C6-C7-O8 105°; C5-C6-C9-C10 56°,0.00
2,C1-C2-C4-C5 -170°; C4-C5-C6-C7 136°; C5-C6-C7-O8 4°; C5-C6-C9-C10 70°,0.53
3,C1-C2-C4-C5 164°; C4-C5-C6-C7 82°; C5-C6-C7-O8 133°; C5-C6-C9-C10 68°,2.67
4,C1-C2-C4-C5 176°; C4-C5-C6-C7 62°; C5-C6-C7-O8 37°; C5-C6-C9-C10 169°,7.33

CC(=O)C[C@@H]1CC[C@@H]1C(=O)O

conformer,shape,relative energy (kJ/mol)
1,C1-C2-C4-C5 -178°; C2-C4-C5-C6 164°; C7-C8-C9-O10 -76°; C8-C9-O11-H23 -177°,0.00
2,C1-C2-C4-C5 178°; C2-C4-C5-C6 -74°; C7-C8-C9-O10 -11°; C8-C9-O11-H23 177°,1.08
3,C1-C2-C4-C5 167°; C2-C4-C5-C6 58°; C7-C8-C9-O10 -145°; C8-C9-O11-H23 179°,4.36
4,C1-C2-C4-C5 175°; C2-C4-C5-C6 -74°; C7-C8-C9-O10 -143°; C8-C9-O11-H23 178°,5.05

CC(=O)C[C@@H]1CC[C@H]1C(=O)O

conformer,shape,relative energy (kJ/mol)
1,C1-C2-C4-C5 172°; C2-C4-C5-C6 171°; C7-C8-C9-O10 -13°; C8-C9-O11-H23 -2°; hydrogen bond O11-H···O3 1.84 Å,0.00
2,C1-C2-C4-C5 82°; C2-C4-C5-C6 163°; C7-C8-C9-O10 96°; C8-C9-O11-H23 179°,1.53
3,C1-C2-C4-C5 -179°; C2-C4-C5-C6 173°; C7-C8-C9-O10 44°; C8-C9-O11-H23 -177°,2.13
4,C1-C2-C4-C5 177°; C2-C4-C5-C6 -71°; C7-C8-C9-O10 2°; C8-C9-O11-H23 -178°,3.06
5,C1-C2-C4-C5 -179°; C2-C4-C5-C6 -70°; C7-C8-C9-O10 109°; C8-C9-O11-H23 179°,4.17

N#Cc1ccc([C@@H](C=O)C[SiH3])cc1

conformer,shape,relative energy (kJ/mol)
1,C5-C6-C7-C8 124°; C6-C7-C8-O9 120°; C6-C7-C10-Si11 60°,0.00
2,C5-C6-C7-C8 124°; C6-C7-C8-O9 112°; C6-C7-C10-Si11 166°,2.82
3,C5-C6-C7-C8 123°; C6-C7-C8-O9 9°; C6-C7-C10-Si11 59°,4.10
4,C5-C6-C7-C8 92°; C6-C7-C8-O9 -114°; C6-C7-C10-Si11 169°,7.21
5,C5-C6-C7-C8 118°; C6-C7-C8-O9 40°; C6-C7-C10-Si11 173°,11.56

Br/C(=C/C1CC1)C1CC1

conformer,shape,relative energy (kJ/mol)
1,C2-C3-C4-C5 -151°; Br1-C2-C7-C8 65°,0.00
2,C2-C3-C4-C5 115°; Br1-C2-C7-C8 -140°,7.73
3,C2-C3-C4-C5 72°; Br1-C2-C7-C8 108°,20.18

Br/C(=C\C1CC1)C1CC1

conformer,shape,relative energy (kJ/mol)
1,C2-C3-C4-C5 -145°; Br1-C2-C7-C8 -81°,0.00
2,C2-C3-C4-C5 37°; Br1-C2-C7-C8 -80°,15.25